Conformers (calculated, isolated molecules, atoms numbered as in the SMILES, hydrogens last, from a machine-learned potential, ±0.4 kJ/mol):

O=C(F)CC(=O)c1ccccc1

conformer: shape | relative energy (kJ/mol)
- 1: O1-C2-C4-C5 -103°; C2-C4-C5-O6 3°; C4-C5-C7-C8 180° | 0.00
- 2: O1-C2-C4-C5 -124°; C2-C4-C5-O6 -117°; C4-C5-C7-C8 7° | 0.54
- 3: O1-C2-C4-C5 -3°; C2-C4-C5-O6 108°; C4-C5-C7-C8 179° | 1.37

CCc1cccc(S(=O)(=O)NCC(N)=O)c1

- 1: C1-C2-C3-C4 -103°; C6-C7-S8-O9 -157°; C7-S8-N11-C12 50°; S8-N11-C12-C13 74°; N11-C12-C13-N14 34° | 0.00
- 2: C1-C2-C3-C4 -103°; C6-C7-S8-O9 -33°; C7-S8-N11-C12 58°; S8-N11-C12-C13 -97°; N11-C12-C13-N14 163° | 0.82
- 3: C1-C2-C3-C4 90°; C6-C7-S8-O9 -155°; C7-S8-N11-C12 -62°; S8-N11-C12-C13 -147°; N11-C12-C13-N14 20° | 1.82
- 4: C1-C2-C3-C4 -86°; C6-C7-S8-O9 -155°; C7-S8-N11-C12 -62°; S8-N11-C12-C13 -148°; N11-C12-C13-N14 21° | 2.06
- 5: C1-C2-C3-C4 83°; C6-C7-S8-O9 -170°; C7-S8-N11-C12 77°; S8-N11-C12-C13 93°; N11-C12-C13-N14 -37°; hydrogen bond N14-H···O9 2.04 Å | 2.74

C=C(CO/C=C/CC)c1ccc(OC)cc1

- 1: C1-C2-C3-O4 -125°; C2-C3-O4-C5 -178°; C3-O4-C5-C6 0°; C5-C6-C7-C8 -116°; C1-C2-C9-C10 24° | 0.00
- 2: C1-C2-C3-O4 -103°; C2-C3-O4-C5 -178°; C3-O4-C5-C6 -1°; C5-C6-C7-C8 -119°; C1-C2-C9-C10 152° | 0.63
- 3: C1-C2-C3-O4 -1°; C2-C3-O4-C5 -180°; C3-O4-C5-C6 1°; C5-C6-C7-C8 119°; C1-C2-C9-C10 -141° | 0.78
- 4: C1-C2-C3-O4 1°; C2-C3-O4-C5 -179°; C3-O4-C5-C6 0°; C5-C6-C7-C8 -117°; C1-C2-C9-C10 41° | 0.84
- 5: C1-C2-C3-O4 -9°; C2-C3-O4-C5 -81°; C3-O4-C5-C6 6°; C5-C6-C7-C8 -117°; C1-C2-C9-C10 -43° | 2.24